**Computed conformers of CS(=O)(=O)CC(=O)NCN (gas phase, atoms numbered as in the SMILES, hydrogens last, ±0.4 kJ/mol)**

conformer  shape                                                                                                                        ΔE (kJ/mol)
1          C1-S2-C5-C6 57°; S2-C5-C6-O7 -121°; C5-C6-N8-C9 -176°; C6-N8-C9-N10 68°; N8-C9-N10-H19 -61°; hydrogen bond N8-H···O4 2.14 Å  0.0
2          C1-S2-C5-C6 57°; S2-C5-C6-O7 -133°; C5-C6-N8-C9 179°; C6-N8-C9-N10 -70°; N8-C9-N10-H19 -58°; hydrogen bond N8-H···O4 2.08 Å  0.4
3          C1-S2-C5-C6 -67°; S2-C5-C6-O7 89°; C5-C6-N8-C9 169°; C6-N8-C9-N10 -66°; N8-C9-N10-H19 -56°                                   1.0